**Conformers (computed, isolated molecules, atoms numbered as in the SMILES, hydrogens last, ±0.1 kcal/mol)**

**COc1cnc([C@H](C)[C@@]2(C(F)F)CO[C@@H](Cl)C2)nc1**

conformer: shape, ΔE (kcal/mol)
- 1: C1-O2-C3-C4 2°; N5-C6-C7-C8 36°; C6-C7-C9-C10 175°; C7-C9-C10-F11 55°, 0.00
- 2: C1-O2-C3-C4 3°; N5-C6-C7-C8 38°; C6-C7-C9-C10 179°; C7-C9-C10-F11 -74°, 0.32
- 3: C1-O2-C3-C4 0°; N5-C6-C7-C8 -94°; C6-C7-C9-C10 -52°; C7-C9-C10-F11 -59°, 0.86
- 4: C1-O2-C3-C4 0°; N5-C6-C7-C8 -120°; C6-C7-C9-C10 66°; C7-C9-C10-F11 64°, 1.47
- 5: C1-O2-C3-C4 -179°; N5-C6-C7-C8 -120°; C6-C7-C9-C10 65°; C7-C9-C10-F11 180°, 1.59

**CN(/C=C\C(C)(C)C)CC(N)=O**

- 1: C1-N2-C3-C4 -124°; C3-C4-C5-C6 -64°; C1-N2-C9-C10 76°; N2-C9-C10-N11 25°; C9-C10-N11-H29 178°, 0.00
- 2: C1-N2-C3-C4 84°; C3-C4-C5-C6 -103°; C1-N2-C9-C10 -79°; N2-C9-C10-N11 -24°; C9-C10-N11-H29 -177°, 0.58
- 3: C1-N2-C3-C4 157°; C3-C4-C5-C6 -18°; C1-N2-C9-C10 -75°; N2-C9-C10-N11 -20°; C9-C10-N11-H29 -175°, 0.66
- 4: C1-N2-C3-C4 -78°; C3-C4-C5-C6 -23°; C1-N2-C9-C10 161°; N2-C9-C10-N11 -28°; C9-C10-N11-H29 12°, 0.76

**CSCNS(=O)(=O)c1cccc(C(C)=O)c1**

- 1: C1-S2-C3-N4 67°; S2-C3-N4-S5 -166°; C3-N4-S5-O6 -178°; N4-S5-C8-C9 -87°; C11-C12-C13-C14 -178°, 0.00
- 2: C1-S2-C3-N4 67°; S2-C3-N4-S5 -165°; C3-N4-S5-O6 50°; N4-S5-C8-C9 90°; C11-C12-C13-C14 178°, 0.03
- 3: C1-S2-C3-N4 -67°; S2-C3-N4-S5 163°; C3-N4-S5-O6 177°; N4-S5-C8-C9 -98°; C11-C12-C13-C14 -2°, 0.67
- 4: C1-S2-C3-N4 66°; S2-C3-N4-S5 -158°; C3-N4-S5-O6 -30°; N4-S5-C8-C9 -106°; C11-C12-C13-C14 -178°, 0.85
- 5: C1-S2-C3-N4 -66°; S2-C3-N4-S5 161°; C3-N4-S5-O6 30°; N4-S5-C8-C9 -69°; C11-C12-C13-C14 -178°, 0.88

**COc1cccc(OCC(F)(F)F)c1**

- 1: C1-O2-C3-C4 -180°; C6-C7-O8-C9 0°; C7-O8-C9-C10 -180°; O8-C9-C10-F11 -61°, 0.00
- 2: C1-O2-C3-C4 0°; C6-C7-O8-C9 -180°; C7-O8-C9-C10 180°; O8-C9-C10-F11 61°, 0.09
- 3: C1-O2-C3-C4 -1°; C6-C7-O8-C9 0°; C7-O8-C9-C10 180°; O8-C9-C10-F11 -61°, 0.54
- 4: C1-O2-C3-C4 -180°; C6-C7-O8-C9 -180°; C7-O8-C9-C10 180°; O8-C9-C10-F11 60°, 0.93
- 5: C1-O2-C3-C4 -180°; C6-C7-O8-C9 10°; C7-O8-C9-C10 -97°; O8-C9-C10-F11 -57°, 1.23

**O=C(CF)CC(=O)c1ccco1**

- 1: O1-C2-C3-F4 167°; O1-C2-C5-C6 114°; C2-C5-C6-O7 -6°; C5-C6-C8-C9 179°, 0.00
- 2: O1-C2-C3-F4 179°; O1-C2-C5-C6 3°; C2-C5-C6-O7 -106°; C5-C6-C8-C9 -177°, 1.01
- 3: O1-C2-C3-F4 -165°; O1-C2-C5-C6 -114°; C2-C5-C6-O7 6°; C5-C6-C8-C9 0°, 1.31
- 4: O1-C2-C3-F4 -178°; O1-C2-C5-C6 -136°; C2-C5-C6-O7 -141°; C5-C6-C8-C9 178°, 2.09
- 5: O1-C2-C3-F4 -148°; O1-C2-C5-C6 -93°; C2-C5-C6-O7 -90°; C5-C6-C8-C9 -4°, 2.66

**CSc1ncc(C/N=C/[C@]23CCC[C@H]2COCC3)nn1**

- 1: C1-S2-C3-N4 180°; C5-C6-C7-N8 -46°; C6-C7-N8-C9 -120°; N8-C9-C10-C11 -3°; C9 on C10 equatorial; C11 on C10 axial; C13 on C14 equatorial, 0.00
- 2: C1-S2-C3-N4 178°; C5-C6-C7-N8 -100°; C6-C7-N8-C9 -108°; N8-C9-C10-C11 -3°; C9 on C10 equatorial; C11 on C10 axial; C13 on C14 equatorial, 0.36
- 3: C1-S2-C3-N4 0°; C5-C6-C7-N8 -57°; C6-C7-N8-C9 -113°; N8-C9-C10-C11 3°; C9 on C10 equatorial; C11 on C10 axial; C13 on C14 equatorial, 0.87
- 4: C1-S2-C3-N4 -1°; C5-C6-C7-N8 -9°; C6-C7-N8-C9 -130°; N8-C9-C10-C11 -5°; C9 on C10 equatorial; C11 on C10 axial; C13 on C14 equatorial, 0.90
- 5: C1-S2-C3-N4 0°; C5-C6-C7-N8 -20°; C6-C7-N8-C9 -132°; N8-C9-C10-C11 109°; C9 on C10 equatorial; C11 on C10 axial; C13 on C14 equatorial, 1.66